Dissociation curves (computed, isolated molecules, molecules kept rigid in the shapes that they have in contact, zero with the same shapes far apart, from a machine-learned potential, ±0.004 eV):

S[C@@H]1COCO1 and OC=O, O···H

distance (Å): energy (eV)
1.36: -0.090
1.56: -0.396
1.76: -0.460
1.96: -0.428
2.16: -0.364
2.46: -0.268
2.76: -0.191
3.26: -0.109
3.76: -0.065
4.76: -0.027
5.76: -0.013
7.76: -0.004

O=[N+]([O-])CCO and CO (methanol), H···O

1.43: -0.220
1.63: -0.437
1.83: -0.485
2.03: -0.459
2.23: -0.405
2.53: -0.316
2.83: -0.236
3.33: -0.139
3.83: -0.079
4.83: -0.024
5.83: -0.007
7.83: 0.001

N=C(O)CN and S (hydrogen sulfide), H···S

2.05: -0.146
2.25: -0.252
2.45: -0.276
2.65: -0.262
2.85: -0.232
3.15: -0.181
3.45: -0.135
3.95: -0.081
4.45: -0.049
5.45: -0.019
6.45: -0.008
8.45: -0.003

ClCCl (dichloromethane) and Fc1ccccc1 (fluorobenzene), Cl···C

3.23: -0.087
3.43: -0.165
3.63: -0.183
3.83: -0.173
4.03: -0.152
4.33: -0.117
4.63: -0.088
5.13: -0.054
5.63: -0.034
6.63: -0.015
7.63: -0.008
9.63: -0.003

C#CC(=O)OC and Cl (hydrogen chloride), O···Cl

2.80: -0.092
3.00: -0.228
3.20: -0.258
3.40: -0.242
3.60: -0.209
3.90: -0.157
4.20: -0.114
4.70: -0.067
5.20: -0.040
6.20: -0.016
7.20: -0.008
9.20: -0.003

S=CCC1CC1 and S (hydrogen sulfide), S···S

3.50: -0.075
3.70: -0.136
3.90: -0.150
4.10: -0.142
4.30: -0.125
4.60: -0.096
4.90: -0.071
5.40: -0.043
5.90: -0.027
6.90: -0.011
7.90: -0.005
9.90: -0.002